Computed positions (Å) and forces (eV/Å, ±0.009), one bond to hydrogen stretched or pressed. Atoms in the order of the SMILES, hydrogens last

| molecule | bond | relaxed length (Å) | length (Å) | force on H, away from its neighbour (eV/Å) | energy above the relaxed shape (eV) |
| --- | --- | --- | --- | --- | --- |
| COc1ccc(CC(=O)OC(=O)CC(F)F)cc1 | C14–H28 | 1.087 | 1.001 | 3.749 | 0.149 |
| CCSC(=O)C[C@H]1CO1 | C2–H13 | 1.088 | 1.197 | -2.659 | 0.161 |
| N#CCC#CCCC#N | C6–H13 | 1.089 | 1.306 | -3.909 | 0.522 |
| CN(C)N[C@H](CF)C(=O)O | C6–H19 | 1.087 | 1.197 | -2.681 | 0.163 |
| CC(C)C(=O)O | C2–H10 | 1.091 | 1.005 | 3.641 | 0.145 |
| CC(=O)N[C@H]1CC[C@@H](c2ccncc2)C1 | N4–H19 | 1.004 | 1.204 | -5.074 | 0.629 |
| CC(C)CC(=O)/C=C(\O)C(F)(F)F | C3–H20 | 1.089 | 1.199 | -2.630 | 0.159 |

COc1ccc(CC(=O)OC(=O)CC(F)F)cc1

30
positions, forces
C 1.066 4.003 -1.102 -0.002 -0.005 0.006
O 0.879 3.297 0.112 -0.003 0.016 -0.012
C 1.060 1.954 0.078 0.007 0.008 -0.005
C 1.428 1.237 -1.059 0.000 -0.018 -0.006
C 1.583 -0.145 -0.976 -0.005 0.000 0.006
C 1.376 -0.830 0.217 0.002 0.005 -0.025
C 1.514 -2.329 0.270 -0.008 -0.010 -0.013
C 0.557 -3.059 -0.649 0.021 0.004 0.005
O 0.824 -4.011 -1.309 -0.004 -0.003 -0.003
O -0.704 -2.472 -0.808 0.007 -0.004 -0.017
C -1.347 -1.982 0.284 -0.024 0.015 0.003
O -1.159 -2.383 1.397 -0.012 0.010 0.012
C -2.292 -0.885 -0.108 -0.007 -0.018 -0.057
C -3.260 -0.559 0.996 -1.500 -0.512 -3.196
F -3.942 0.571 0.671 -0.039 0.059 -0.052
F -4.172 -1.556 1.116 -0.064 -0.066 -0.022
C 1.011 -0.094 1.346 -0.009 0.024 0.015
C 0.855 1.281 1.284 -0.004 -0.023 0.014
H 0.370 3.658 -1.868 0.005 0.005 0.005
H 0.868 5.044 -0.875 -0.004 0.000 0.005
H 2.090 3.898 -1.465 -0.001 -0.005 0.001
H 1.597 1.732 -2.002 -0.002 0.003 0.005
H 1.863 -0.692 -1.867 0.002 -0.002 0.003
H 1.335 -2.692 1.281 0.000 0.002 0.007
H 2.507 -2.655 -0.032 0.001 -0.002 0.003
H -2.835 -1.152 -1.012 0.002 -0.006 -0.010
H -1.683 -0.005 -0.327 0.015 0.014 -0.006
H -2.826 -0.424 1.888 1.613 0.511 3.346
H 0.831 -0.609 2.280 0.008 0.005 0.001
H 0.573 1.854 2.156 0.005 -0.005 -0.010

CCSC(=O)C[C@H]1CO1

19
positions, forces
C 2.484 -1.277 -1.868 -0.031 0.104 -0.011
C 1.066 -0.835 -2.186 -0.151 2.376 -0.273
S -0.114 -1.281 -0.894 0.047 0.067 -0.033
C 0.218 0.012 0.262 0.007 0.037 0.023
O 1.007 0.905 0.059 -0.021 -0.029 0.017
C -0.591 -0.091 1.536 0.025 -0.010 -0.006
C -1.274 1.217 1.824 0.009 0.024 0.012
C -2.654 1.446 1.408 -0.017 0.001 -0.021
O -2.333 1.158 2.774 -0.005 -0.009 0.007
H 3.149 -1.012 -2.689 0.007 0.005 -0.002
H 2.531 -2.354 -1.721 -0.019 -0.011 -0.001
H 2.840 -0.785 -0.967 0.010 -0.003 0.008
H 0.999 0.352 -2.322 0.154 -2.638 0.295
H 0.690 -1.312 -3.090 -0.008 0.089 -0.015
H 0.105 -0.330 2.344 -0.011 0.002 -0.001
H -1.328 -0.891 1.473 0.001 0.001 -0.004
H -0.618 2.073 1.931 -0.001 -0.006 -0.005
H -2.999 2.454 1.224 0.002 -0.005 0.002
H -3.184 0.656 0.889 0.004 0.004 0.009

N#CCC#CCCC#N

15
positions, forces
N 1.239 -3.821 -0.981 0.000 -0.018 0.014
C 1.230 -2.778 -1.478 -0.004 0.017 -0.017
C 1.223 -1.459 -2.120 0.015 -0.022 0.017
C 0.637 -0.433 -1.258 0.017 -0.024 -0.015
C 0.156 0.415 -0.552 -0.201 0.187 0.040
C -0.435 1.407 0.342 -2.596 1.355 -1.554
C -0.885 0.757 1.658 -0.170 0.072 -0.102
C -1.480 1.748 2.553 0.034 -0.053 -0.036
N -1.944 2.556 3.237 -0.027 0.044 0.042
H 2.249 -1.199 -2.377 0.002 0.011 -0.002
H 0.664 -1.536 -3.053 -0.009 0.005 -0.010
H 0.290 2.193 0.552 -0.168 0.084 -0.096
H -1.458 1.975 -0.239 3.070 -1.682 1.739
H -0.037 0.292 2.158 0.026 0.018 -0.030
H -1.617 -0.024 1.460 0.012 0.008 0.009

CN(C)N[C@H](CF)C(=O)O

21
positions, forces
C -0.392 -0.835 1.860 0.003 -0.007 0.003
N 0.357 -0.910 0.609 -0.015 -0.017 0.017
C 0.597 -2.297 0.230 0.008 0.018 -0.004
N -0.340 -0.277 -0.471 -0.008 0.003 0.004
C -0.157 1.172 -0.462 -0.017 -0.055 -0.119
C -1.093 1.773 -1.485 0.311 -1.019 -2.169
F -2.400 1.461 -1.112 0.121 0.020 -0.059
C 1.283 1.562 -0.798 -0.003 -0.019 0.008
O 1.540 2.511 -1.489 0.004 0.023 -0.006
O 2.221 0.804 -0.239 0.005 0.005 -0.001
H -1.360 -1.345 1.774 0.012 0.010 -0.002
H 0.186 -1.309 2.650 -0.005 0.009 0.000
H -0.562 0.204 2.133 0.000 -0.012 -0.005
H 1.163 -2.314 -0.696 -0.001 -0.004 0.003
H -0.343 -2.842 0.083 -0.001 0.005 -0.001
H 1.167 -2.784 1.019 -0.004 -0.003 0.000
H -1.337 -0.472 -0.390 0.018 -0.006 -0.001
H -0.389 1.619 0.515 -0.013 0.015 0.001
H -0.897 1.303 -2.568 -0.417 1.061 2.427
H -0.989 2.851 -1.519 0.002 -0.020 -0.096
H 1.760 0.082 0.258 0.000 -0.002 0.002

CC(C)C(=O)O

14
positions, forces
C -1.397 0.686 -0.320 0.031 0.029 -0.093
C -0.262 -0.109 0.302 0.897 1.050 -3.126
C 0.087 -1.344 -0.532 0.036 0.016 -0.081
C 0.972 0.746 0.449 0.000 0.035 -0.118
O 1.179 1.791 -0.111 0.026 0.001 0.022
O 1.873 0.186 1.287 -0.018 -0.004 0.008
H -1.130 1.003 -1.327 -0.022 0.002 0.022
H -1.622 1.579 0.259 -0.006 0.001 0.014
H -2.293 0.071 -0.375 0.003 -0.002 -0.003
H -0.514 -0.413 1.226 -0.935 -1.113 3.338
H -0.795 -1.973 -0.642 -0.006 -0.005 0.006
H 0.416 -1.047 -1.528 -0.005 -0.019 0.007
H 0.875 -1.930 -0.065 -0.001 0.005 0.002
H 2.634 0.779 1.298 0.002 0.002 0.001

CC(=O)N[C@H]1CC[C@@H](c2ccncc2)C1

31
positions, forces
C 2.264 3.282 -1.758 0.006 0.036 0.014
C 1.760 2.081 -0.996 0.203 0.136 -0.253
O 1.035 2.192 -0.019 -0.043 -0.087 0.052
N 2.144 0.875 -1.481 2.904 -0.161 -3.774
C 1.714 -0.393 -0.906 0.033 -0.090 -0.079
C 2.101 -0.579 0.583 0.031 -0.012 0.023
C 0.784 -0.681 1.350 -0.001 0.021 -0.023
C -0.189 -1.299 0.337 0.003 0.032 -0.015
C -1.637 -1.150 0.705 0.011 0.006 0.002
C -2.468 -2.252 0.871 -0.026 0.021 0.007
C -3.802 -2.059 1.213 0.001 -0.003 -0.005
N -4.356 -0.860 1.398 0.013 0.003 0.005
C -3.551 0.197 1.239 0.011 0.013 -0.008
C -2.208 0.108 0.899 -0.037 -0.026 0.001
C 0.187 -0.592 -0.972 -0.002 0.020 0.009
H 2.518 4.063 -1.047 -0.001 -0.006 -0.003
H 1.461 3.652 -2.392 -0.011 0.007 -0.003
H 3.128 3.059 -2.381 -0.014 0.010 0.013
H 2.875 0.855 -2.438 -3.089 0.123 4.024
H 2.211 -1.155 -1.504 -0.013 -0.005 0.017
H 2.725 0.240 0.933 -0.002 0.005 0.003
H 2.673 -1.502 0.688 -0.011 0.014 -0.003
H 0.440 0.317 1.616 0.001 -0.003 -0.005
H 0.862 -1.275 2.259 0.003 -0.005 0.015
H 0.035 -2.366 0.243 0.006 -0.019 -0.001
H -2.084 -3.255 0.735 0.002 -0.015 0.000
H -4.459 -2.910 1.344 0.004 -0.003 -0.001
H -4.008 1.166 1.392 0.004 -0.015 0.000
H -1.619 1.009 0.788 0.013 0.016 0.002
H -0.120 -1.151 -1.855 -0.001 -0.006 -0.010
H -0.295 0.384 -1.002 0.000 -0.007 -0.002

CC(C)CC(=O)/C=C(\O)C(F)(F)F

24
positions, forces
C 1.659 1.885 0.787 -0.016 0.039 0.008
C 1.306 1.575 -0.663 -0.017 -0.024 -0.108
C 1.210 2.857 -1.481 -0.435 -0.477 -2.228
C -0.005 0.806 -0.747 -0.030 -0.007 0.001
C 0.047 -0.588 -0.178 0.017 0.010 0.004
O 1.119 -1.184 -0.047 -0.008 -0.006 0.003
C -1.212 -1.224 0.186 -0.018 0.008 -0.008
C -1.203 -2.485 0.669 0.010 -0.013 0.009
O -0.127 -3.228 0.848 0.005 0.006 -0.002
C -2.465 -3.210 1.080 -0.007 -0.001 0.013
F -2.415 -3.551 2.367 0.003 0.006 -0.012
F -2.624 -4.324 0.369 0.005 -0.005 -0.007
F -3.544 -2.450 0.899 -0.003 0.000 0.000
H 0.884 2.505 1.243 0.008 -0.004 -0.004
H 1.763 0.975 1.375 -0.001 0.001 -0.011
H 2.599 2.433 0.846 0.011 0.001 0.002
H 2.091 0.944 -1.083 -0.003 -0.005 0.004
H 0.412 3.498 -1.101 -0.028 -0.022 -0.094
H 2.141 3.420 -1.426 -0.013 -0.026 -0.104
H 0.981 2.626 -2.635 0.497 0.524 2.529
H -0.316 0.692 -1.792 0.006 0.007 0.006
H -0.810 1.359 -0.255 0.017 -0.009 -0.004
H -2.145 -0.697 0.077 0.007 0.002 -0.001
H 0.632 -2.659 0.556 -0.007 -0.004 0.004